**Conformers (computed, isolated molecules, atoms numbered as in the SMILES, hydrogens last, ±0.1 kcal/mol)**

NC[C@]1(OCc2nnno2)CC[C@@H](/C=N\O)C1

{"conformer": "1", "shape": "H18-N1-C2-C3 -51°; N1-C2-C3-O4 55°; C2-C3-O4-C5 65°; C3-O4-C5-C6 179°; O4-C5-C6-N7 126°", "energy_above_the_lowest_kcal_per_mol": 0.00}
{"conformer": "2", "shape": "H18-N1-C2-C3 59°; N1-C2-C3-O4 -58°; C2-C3-O4-C5 -74°; C3-O4-C5-C6 154°; O4-C5-C6-N7 128°", "energy_above_the_lowest_kcal_per_mol": 0.66}
{"conformer": "3", "shape": "H18-N1-C2-C3 -60°; N1-C2-C3-O4 63°; C2-C3-O4-C5 67°; C3-O4-C5-C6 -110°; O4-C5-C6-N7 9°; hydrogen bond N1-H···N7 2.25 Å", "energy_above_the_lowest_kcal_per_mol": 0.79}
{"conformer": "4", "shape": "H18-N1-C2-C3 65°; N1-C2-C3-O4 -62°; C2-C3-O4-C5 176°; C3-O4-C5-C6 -94°; O4-C5-C6-N7 142°", "energy_above_the_lowest_kcal_per_mol": 1.07}
{"conformer": "5", "shape": "H18-N1-C2-C3 62°; N1-C2-C3-O4 53°; C2-C3-O4-C5 35°; C3-O4-C5-C6 70°; O4-C5-C6-N7 -114°", "energy_above_the_lowest_kcal_per_mol": 1.12}

NC[C@@]1(Oc2cc3nccnc3cn2)CC[C@@H](B(O)O)CC1

{"conformer": "1", "shape": "H23-N1-C2-C3 -177°; N1-C2-C3-O4 -63°; C2-C3-O4-C5 179°; C3-O4-C5-C6 -176°; C16-C17-B18-O19 -55°; C2 on C3 axial; O4 on C3 equatorial; B18 on C17 equatorial", "energy_above_the_lowest_kcal_per_mol": 0.00}
{"conformer": "2", "shape": "H23-N1-C2-C3 -85°; N1-C2-C3-O4 -179°; C2-C3-O4-C5 -75°; C3-O4-C5-C6 -167°; C16-C17-B18-O19 -32°; C2 on C3 equatorial; O4 on C3 axial; B18 on C17 axial", "energy_above_the_lowest_kcal_per_mol": 2.35}
{"conformer": "3", "shape": "H23-N1-C2-C3 57°; N1-C2-C3-O4 -173°; C2-C3-O4-C5 -72°; C3-O4-C5-C6 -169°; C16-C17-B18-O19 -26°; C2 on C3 equatorial; O4 on C3 axial; B18 on C17 axial", "energy_above_the_lowest_kcal_per_mol": 2.50}
{"conformer": "4", "shape": "H23-N1-C2-C3 56°; N1-C2-C3-O4 -175°; C2-C3-O4-C5 -75°; C3-O4-C5-C6 -164°; C16-C17-B18-O19 -26°; C2 on C3 equatorial; O4 on C3 axial; B18 on C17 axial", "energy_above_the_lowest_kcal_per_mol": 2.51}
{"conformer": "5", "shape": "H23-N1-C2-C3 180°; N1-C2-C3-O4 -58°; C2-C3-O4-C5 -73°; C3-O4-C5-C6 -167°; C16-C17-B18-O19 -92°", "energy_above_the_lowest_kcal_per_mol": 6.24}

NCC1(S(=O)(=O)CCO)CCSCC1

{"conformer": "1", "shape": "H15-N1-C2-C3 -70°; N1-C2-C3-S4 81°; C2-C3-S4-O5 72°; C3-S4-C7-C8 -164°; S4-C7-C8-O9 77°; C2 on C3 axial; S4 on C3 equatorial; hydrogen bond N1-H···O6 2.22 Å; hydrogen bond O9-H···O5 2.06 Å", "energy_above_the_lowest_kcal_per_mol": 0.00}
{"conformer": "2", "shape": "H15-N1-C2-C3 -81°; N1-C2-C3-S4 -78°; C2-C3-S4-O5 -48°; C3-S4-C7-C8 95°; S4-C7-C8-O9 68°; C2 on C3 axial; S4 on C3 equatorial; hydrogen bond O9-H···O6 2.04 Å", "energy_above_the_lowest_kcal_per_mol": 1.83}
{"conformer": "3", "shape": "H15-N1-C2-C3 153°; N1-C2-C3-S4 59°; C2-C3-S4-O5 162°; C3-S4-C7-C8 156°; S4-C7-C8-O9 -74°; hydrogen bond O9-H···O6 2.03 Å", "energy_above_the_lowest_kcal_per_mol": 2.33}
{"conformer": "4", "shape": "H15-N1-C2-C3 170°; N1-C2-C3-S4 83°; C2-C3-S4-O5 -50°; C3-S4-C7-C8 -72°; S4-C7-C8-O9 88°; C2 on C3 axial; S4 on C3 equatorial; hydrogen bond N1-H···O5 2.17 Å", "energy_above_the_lowest_kcal_per_mol": 3.73}
{"conformer": "5", "shape": "H15-N1-C2-C3 180°; N1-C2-C3-S4 83°; C2-C3-S4-O5 -177°; C3-S4-C7-C8 103°; S4-C7-C8-O9 -72°; C2 on C3 axial; S4 on C3 equatorial; hydrogen bond O9-H···N1 1.89 Å", "energy_above_the_lowest_kcal_per_mol": 4.27}

NC[C@@]1(S(N)(=O)=O)[C@H]2CCN[C@H]21

{"conformer": "1", "shape": "H13-N1-C2-C3 73°; N1-C2-C3-S4 72°; C2-C3-S4-N5 -68°; C3-S4-N5-H17 -79°; hydrogen bond N5-H···N1 2.17 Å", "energy_above_the_lowest_kcal_per_mol": 0.00}
{"conformer": "2", "shape": "H13-N1-C2-C3 -75°; N1-C2-C3-S4 -69°; C2-C3-S4-N5 71°; C3-S4-N5-H17 -47°; hydrogen bond N5-H···N1 2.22 Å", "energy_above_the_lowest_kcal_per_mol": 0.85}
{"conformer": "3", "shape": "H13-N1-C2-C3 71°; N1-C2-C3-S4 70°; C2-C3-S4-N5 -76°; C3-S4-N5-H17 59°; hydrogen bond N5-H···N1 2.18 Å", "energy_above_the_lowest_kcal_per_mol": 1.16}
{"conformer": "4", "shape": "H13-N1-C2-C3 63°; N1-C2-C3-S4 -86°; C2-C3-S4-N5 63°; C3-S4-N5-H17 -139°", "energy_above_the_lowest_kcal_per_mol": 2.34}
{"conformer": "5", "shape": "H13-N1-C2-C3 -65°; N1-C2-C3-S4 -82°; C2-C3-S4-N5 61°; C3-S4-N5-H17 -133°", "energy_above_the_lowest_kcal_per_mol": 3.47}

NC[C@]1(S)[C@@H](Br)[C@H]1OCCS(=O)(=O)CCCO

{"conformer": "1", "shape": "H18-N1-C2-C3 61°; N1-C2-C3-S4 68°; C2-C3-S4-H22 -132°; C5-C7-O8-C9 158°; C7-O8-C9-C10 -173°; hydrogen bond O17-H···O12 1.93 Å", "energy_above_the_lowest_kcal_per_mol": 0.00}
{"conformer": "2", "shape": "H18-N1-C2-C3 -74°; N1-C2-C3-S4 -58°; C2-C3-S4-H22 -144°; C5-C7-O8-C9 156°; C7-O8-C9-C10 -173°; hydrogen bond O17-H···O13 2.08 Å", "energy_above_the_lowest_kcal_per_mol": 1.26}
{"conformer": "3", "shape": "H18-N1-C2-C3 63°; N1-C2-C3-S4 -86°; C2-C3-S4-H22 165°; C5-C7-O8-C9 -90°; C7-O8-C9-C10 -153°; hydrogen bond N1-H···O17 2.27 Å", "energy_above_the_lowest_kcal_per_mol": 2.44}
{"conformer": "4", "shape": "H18-N1-C2-C3 -57°; N1-C2-C3-S4 76°; C2-C3-S4-H22 -175°; C5-C7-O8-C9 155°; C7-O8-C9-C10 -178°; hydrogen bond O17-H···O12 2.00 Å", "energy_above_the_lowest_kcal_per_mol": 3.99}

NC[C@]1(S)[C@@H](Br)[C@@H]1OCCS(=O)(=O)CCCO

{"conformer": "1", "shape": "H18-N1-C2-C3 98°; N1-C2-C3-S4 -59°; C2-C3-S4-H22 61°; C5-C7-O8-C9 -154°; C7-O8-C9-C10 -178°; hydrogen bond O17-H···O13 2.17 Å", "energy_above_the_lowest_kcal_per_mol": 0.00}
{"conformer": "2", "shape": "H18-N1-C2-C3 86°; N1-C2-C3-S4 175°; C2-C3-S4-H22 -77°; C5-C7-O8-C9 80°; C7-O8-C9-C10 -179°; hydrogen bond N1-H···O13 2.15 Å; hydrogen bond O17-H···O12 1.92 Å", "energy_above_the_lowest_kcal_per_mol": 1.00}
{"conformer": "3", "shape": "H18-N1-C2-C3 81°; N1-C2-C3-S4 158°; C2-C3-S4-H22 64°; C5-C7-O8-C9 67°; C7-O8-C9-C10 165°; hydrogen bond N1-H···O12 2.24 Å; hydrogen bond O17-H···O13 2.19 Å", "energy_above_the_lowest_kcal_per_mol": 1.03}
{"conformer": "4", "shape": "H18-N1-C2-C3 168°; N1-C2-C3-S4 -66°; C2-C3-S4-H22 45°; C5-C7-O8-C9 77°; C7-O8-C9-C10 -157°", "energy_above_the_lowest_kcal_per_mol": 1.36}
{"conformer": "5", "shape": "H18-N1-C2-C3 74°; N1-C2-C3-S4 63°; C2-C3-S4-H22 -49°; C5-C7-O8-C9 90°; C7-O8-C9-C10 -71°", "energy_above_the_lowest_kcal_per_mol": 2.56}